## Computed conformers (isolated molecules, atoms numbered as in the SMILES, hydrogens last, ±0.004 eV)

### C=C[C@@]12CCCC[C@H]1CC[C@@H](OC(=O)c1cnsc1)C2

conformer: shape | energy above the lowest (eV)
1: C1-C2-C3-C4 47°; C10-C11-O12-C13 -165°; C11-O12-C13-O14 6°; O12-C13-C15-C16 2°; C2 on C3 axial; C20 on C3 equatorial; C9 on C8 equatorial; C2 on C3 axial; C4 on C3 equatorial; C7 on C8 equatorial; O12 on C11 axial | 0.000
2: C1-C2-C3-C4 47°; C10-C11-O12-C13 -166°; C11-O12-C13-O14 4°; O12-C13-C15-C16 178°; C2 on C3 axial; C20 on C3 equatorial; C9 on C8 equatorial; C2 on C3 axial; C4 on C3 equatorial; C7 on C8 equatorial; O12 on C11 axial | 0.007
3: C1-C2-C3-C4 28°; C10-C11-O12-C13 -81°; C11-O12-C13-O14 0°; O12-C13-C15-C16 -176°; C2 on C3 axial; C20 on C3 equatorial; C9 on C8 equatorial; C2 on C3 axial; C4 on C3 equatorial; C7 on C8 equatorial; O12 on C11 axial | 0.024
4: C1-C2-C3-C4 -115°; C10-C11-O12-C13 -161°; C11-O12-C13-O14 3°; O12-C13-C15-C16 5°; C2 on C3 axial; C20 on C3 equatorial; C9 on C8 equatorial; C2 on C3 axial; C4 on C3 equatorial; C7 on C8 equatorial; O12 on C11 axial | 0.076

### C=C[C@@]12CCCC[C@H]1CC[C@H](OC(=O)c1cnsc1)C2

1: C1-C2-C3-C4 104°; C10-C11-O12-C13 156°; C11-O12-C13-O14 0°; O12-C13-C15-C16 -2°; C2 on C3 axial; C20 on C3 equatorial; C9 on C8 equatorial; C2 on C3 axial; C4 on C3 equatorial; C7 on C8 equatorial; O12 on C11 equatorial | 0.000
2: C1-C2-C3-C4 97°; C10-C11-O12-C13 82°; C11-O12-C13-O14 2°; O12-C13-C15-C16 1°; C2 on C3 axial; C20 on C3 equatorial; C9 on C8 equatorial; C2 on C3 axial; C4 on C3 equatorial; C7 on C8 equatorial; O12 on C11 equatorial | 0.043
3: C1-C2-C3-C4 -119°; C10-C11-O12-C13 157°; C11-O12-C13-O14 -1°; O12-C13-C15-C16 -2°; C2 on C3 axial; C20 on C3 equatorial; C9 on C8 equatorial; C2 on C3 axial; C4 on C3 equatorial; C7 on C8 equatorial; O12 on C11 equatorial | 0.093
4: C1-C2-C3-C4 -122°; C10-C11-O12-C13 81°; C11-O12-C13-O14 0°; O12-C13-C15-C16 0°; C2 on C3 axial; C20 on C3 equatorial; C9 on C8 equatorial; C2 on C3 axial; C4 on C3 equatorial; C7 on C8 equatorial; O12 on C11 equatorial | 0.099
5: C1-C2-C3-C4 -121°; C10-C11-O12-C13 81°; C11-O12-C13-O14 0°; O12-C13-C15-C16 178°; C2 on C3 axial; C20 on C3 equatorial; C9 on C8 equatorial; C2 on C3 axial; C4 on C3 equatorial; C7 on C8 equatorial; O12 on C11 equatorial | 0.101

### C=C[C@@]12CCCCC[C@@H]1[C@]1(O)SC[C@@H](CO)CC[C@@H]1CC2

1: C1-C2-C3-C4 91°; C9-C10-O11-H36 -74°; C13-C14-C15-O16 -63°; C14-C15-O16-H42 177°; C2 on C3 axial; C4 on C3 equatorial; C8 on C9 axial; O11 on C10 axial; S12 on C10 equatorial; C18 on C19 axial | 0.000
2: C1-C2-C3-C4 -119°; C9-C10-O11-H36 -67°; C13-C14-C15-O16 179°; C14-C15-O16-H42 62° | 0.028
3: C1-C2-C3-C4 90°; C9-C10-O11-H36 -70°; C13-C14-C15-O16 -64°; C14-C15-O16-H42 83°; C2 on C3 axial; C4 on C3 equatorial; C8 on C9 axial; O11 on C10 axial; S12 on C10 equatorial; C18 on C19 axial | 0.036
4: C1-C2-C3-C4 -77°; C9-C10-O11-H36 -50°; C13-C14-C15-O16 61°; C14-C15-O16-H42 -180°; C2 on C3 axial; C4 on C3 equatorial; C8 on C9 axial; O11 on C10 axial; S12 on C10 equatorial; C18 on C19 axial | 0.056
5: C1-C2-C3-C4 -76°; C9-C10-O11-H36 -48°; C13-C14-C15-O16 -175°; C14-C15-O16-H42 -70°; C2 on C3 axial; C4 on C3 equatorial; C8 on C9 axial; O11 on C10 axial; S12 on C10 equatorial; C18 on C19 axial | 0.067

### C=C[C@@]12CCCCC[C@@H]1[C@]1(O)SC[C@H](CO)CC[C@@H]1CC2

1: C1-C2-C3-C4 90°; C9-C10-O11-H36 -171°; C13-C14-C15-O16 61°; C14-C15-O16-H42 63°; C2 on C3 axial; C4 on C3 equatorial; C8 on C9 axial; O11 on C10 axial; S12 on C10 equatorial; C18 on C19 axial | 0.000
2: C1-C2-C3-C4 90°; C9-C10-O11-H36 -169°; C13-C14-C15-O16 65°; C14-C15-O16-H42 -178°; C2 on C3 axial; C4 on C3 equatorial; C8 on C9 axial; O11 on C10 axial; S12 on C10 equatorial; C18 on C19 axial | 0.010
3: C1-C2-C3-C4 90°; C9-C10-O11-H36 -172°; C13-C14-C15-O16 70°; C14-C15-O16-H42 -71°; C2 on C3 axial; C4 on C3 equatorial; C8 on C9 axial; O11 on C10 axial; S12 on C10 equatorial; C18 on C19 axial | 0.049
4: C1-C2-C3-C4 106°; C9-C10-O11-H36 43°; C13-C14-C15-O16 -178°; C14-C15-O16-H42 -65°; C2 on C3 axial; C4 on C3 equatorial; C8 on C9 axial; O11 on C10 axial; S12 on C10 equatorial; C18 on C19 axial | 0.091
5: C1-C2-C3-C4 115°; C9-C10-O11-H36 -72°; C13-C14-C15-O16 63°; C14-C15-O16-H42 -176° | 0.122

### C=C[C@@]12CCCCC[C@H]1c1ncn(C=O)c1C2

1: C1-C2-C3-C4 18°; C12-N13-C14-O15 -180° | 0.000
2: C1-C2-C3-C4 19°; C12-N13-C14-O15 -2° | 0.026
3: C1-C2-C3-C4 -162°; C12-N13-C14-O15 180° | 0.037
4: C1-C2-C3-C4 7°; C12-N13-C14-O15 -1° | 0.078
5: C1-C2-C3-C4 -155°; C12-N13-C14-O15 180° | 0.130

### C=C[C@@]12CCCN[C@@]1([C@@H](CO)NC(=O)c1ccccc1)CCC2

1: C1-C2-C3-C4 105°; N7-C8-C9-C10 -86°; C8-C9-C10-O11 177°; C9-C10-O11-H37 16°; C8-C9-N12-C13 137°; C2 on C3 axial; C23 on C3 equatorial; C9 on C8 axial; C21 on C8 equatorial; hydrogen bond O11-H···O14 1.89 Å; hydrogen bond N12-H···N7 2.08 Å | 0.000
2: C1-C2-C3-C4 75°; N7-C8-C9-C10 48°; C8-C9-C10-O11 170°; C9-C10-O11-H37 37°; C8-C9-N12-C13 150°; C2 on C3 axial; C23 on C3 equatorial; C9 on C8 axial; C21 on C8 equatorial; hydrogen bond O11-H···O14 2.06 Å | 0.028
3: C1-C2-C3-C4 103°; N7-C8-C9-C10 -92°; C8-C9-C10-O11 70°; C9-C10-O11-H37 67°; C8-C9-N12-C13 139°; C2 on C3 axial; C23 on C3 equatorial; C9 on C8 axial; C21 on C8 equatorial; hydrogen bond N12-H···N7 2.04 Å | 0.078
4: C1-C2-C3-C4 78°; N7-C8-C9-C10 40°; C8-C9-C10-O11 57°; C9-C10-O11-H37 79°; C8-C9-N12-C13 152°; C2 on C3 axial; C23 on C3 equatorial; C9 on C8 axial; C21 on C8 equatorial | 0.090
5: C1-C2-C3-C4 25°; N7-C8-C9-C10 46°; C8-C9-C10-O11 171°; C9-C10-O11-H37 163°; C8-C9-N12-C13 118°; C2 on C3 axial; C23 on C3 equatorial; C9 on C8 axial; C21 on C8 equatorial | 0.112